Calculated enthalpies of isomers (isolated molecules, 298.15 K, machine-learned potential, ±0.02 eV)

C12H20N2:

| isomer | ΔH relative to the lowest isomer listed (eV) |
| --- | --- |
| CC(C)(C)c1cnc(C(C)(C)C)cn1 | 0.000 |
| CN(C)[C@H]1CCCCc2cc[nH]c2C1 | 0.888 |

C12H14:

| isomer | ΔH relative to the lowest isomer listed (eV) |
| --- | --- |
| c1ccc([C@H]2C[C@@H]2C2CC2)cc1 | 0.919 |
| C=C(/C=C/c1ccccc1)CC | 0.000 |
| C=C[C@H]1C[C@@H]1Cc1ccccc1 | 0.598 |
| C#CC(C)(C)Cc1ccccc1 | 0.745 |
| C#CCC[C@H](C)c1ccccc1 | 0.796 |
| C#CCC(C)(C)c1ccccc1 | 0.798 |